Reaction enthalpies from bond strengths (calculated, gas phase, 298.15 K, bond dissociation enthalpies in kJ/mol, from a machine-learned potential, ±1.9 kJ/mol):

NN=CC1CC1 + BrBr -> BrC1CC1 + NN=CBr
Broken: C-C in NN=CC1CC1 430.9, Br-Br in BrBr 192.5
Formed: C-Br in BrC1CC1 324.3, C-Br in NN=CBr 320.3
ΔH = 623.4 - 644.6 = -21.2 kJ/mol